Reaction enthalpies from bond strengths, calculated (gas phase, 298.15 K, bond dissociation enthalpies in kcal/mol, ±0.6 kcal/mol)

CSc1ccc2cccc(C(C)(C)C)c2c1 + O (water) → CO (methanol) + CC(C)(C)c1cccc2ccc(S)cc12; broken C-S in CSc1ccc2cccc(C(C)(C)C)c2c1 66.5, O-H in O (water) 118.6; formed C-O in CO (methanol) 91.8, S-H in CC(C)(C)c1cccc2ccc(S)cc12 79.0; ΔH 185.1 - 170.8 = 14.3 kcal/mol

CSc1ccc2cccc(C(F)(F)F)c2c1 + C (methane) → CSc1ccc2cccc(C)c2c1 + FC(F)F (fluoroform); broken C-C in CSc1ccc2cccc(C(F)(F)F)c2c1 110.3, C-H in C (methane) 104.7; formed C-C in CSc1ccc2cccc(C)c2c1 102.4, C-H in FC(F)F (fluoroform) 106.6; ΔH 215.0 - 209.0 = 6.0 kcal/mol